Calculated electron affinities of radicals (isolated molecules, 298.15 K, from a machine-learned potential, ±2 kJ/mol):

radical	anion	electron affinity (kJ/mol)
[CH2]C(=O)Nc1cc(C(C)=O)no1	[CH2-]C(=O)Nc1cc(C(C)=O)no1	233.9
CC(=O)[N]c1cc(C(C)=O)no1	CC(=O)[N-]c1cc(C(C)=O)no1	323.5
[CH2]C(=O)c1cc(NC(C)=O)on1	[CH2-]C(=O)c1cc(NC(C)=O)on1	224.0
COC1[CH]C(=O)OC1	COC1[CH-]C(=O)OC1	219.2
CSC1CCCCC1C[O]	CSC1CCCCC1C[O-]	204.8
CC[N]C(=O)C(N)N(C)C	CC[N-]C(=O)C(N)N(C)C	279.1
CCNC(=O)[C](N)N(C)C	CCNC(=O)[C-](N)N(C)C	88.4
CCNC(=O)C([NH])N(C)C	CCNC(=O)C([NH-])N(C)C	155.2